# Calculated conformers (isolated molecules, atoms numbered as in the SMILES, hydrogens last, machine-learned potential, ±0.1 kcal/mol)

## CO/C=C\CC(N)=O

conformer: shape | relative energy (kcal/mol)
- 1: C1-O2-C3-C4 161°; C3-C4-C5-C6 86°; C4-C5-C6-N7 -73°; C5-C6-N7-H16 170° | 0.00
- 2: C1-O2-C3-C4 -165°; C3-C4-C5-C6 -102°; C4-C5-C6-N7 25°; C5-C6-N7-H16 175° | 1.00

## CO/C=C\CC1CC1

- 1: C1-O2-C3-C4 169°; C3-C4-C5-C6 -125°; C4-C5-C6-C7 -152° | 0.00
- 2: C1-O2-C3-C4 -168°; C3-C4-C5-C6 114°; C4-C5-C6-C7 -153° | 0.11
- 3: C1-O2-C3-C4 -179°; C3-C4-C5-C6 119°; C4-C5-C6-C7 -154° | 0.12
- 4: C1-O2-C3-C4 -178°; C3-C4-C5-C6 -98°; C4-C5-C6-C7 -31° | 0.46

## CO/C=C/CCC#N

- 1: C1-O2-C3-C4 -1°; C3-C4-C5-C6 -116°; C4-C5-C6-C7 -60° | 0.00
- 2: C1-O2-C3-C4 0°; C3-C4-C5-C6 116°; C4-C5-C6-C7 178° | 0.47
- 3: C1-O2-C3-C4 0°; C3-C4-C5-C6 0°; C4-C5-C6-C7 180° | 1.58
- 4: C1-O2-C3-C4 -1°; C3-C4-C5-C6 -3°; C4-C5-C6-C7 -67° | 2.01
- 5: C1-O2-C3-C4 -164°; C3-C4-C5-C6 -107°; C4-C5-C6-C7 65° | 2.28

## CO/C=C\CCF

- 1: C1-O2-C3-C4 -168°; C3-C4-C5-C6 -119°; C4-C5-C6-F7 -62° | 0.00
- 2: C1-O2-C3-C4 176°; C3-C4-C5-C6 -116°; C4-C5-C6-F7 -62° | 0.01
- 3: C1-O2-C3-C4 170°; C3-C4-C5-C6 2°; C4-C5-C6-F7 179° | 1.65
- 4: C1-O2-C3-C4 149°; C3-C4-C5-C6 -23°; C4-C5-C6-F7 -59° | 2.20
- 5: C1-O2-C3-C4 5°; C3-C4-C5-C6 -104°; C4-C5-C6-F7 69° | 3.19